Electron affinities of radicals, calculated (isolated molecules, 298.15 K, from a machine-learned potential, ±0.02 eV)

| radical | anion | electron affinity (eV) |
| --- | --- | --- |
| Cc1ccc(CN(C=O)C[S])cc1 | Cc1ccc(CN(C=O)C[S-])cc1 | 2.706 |